Geometry (computed, gas phase, Å, at the energy minimum)

CN(C)[C@]1(C(F)(F)F)CC[C@H]2S[C@@H](OC(F)(F)F)C[C@@H]2C1, C12H17F6NOS:

38
C12H17F6NOS
C 3.5573 1.6858 0.8273
N 2.5022 0.7396 1.1701
C 3.0888 -0.3714 1.9089
C 1.5014 0.4140 0.1440
C 2.1047 -0.4166 -1.0058
F 2.5287 -1.6188 -0.5939
F 1.2299 -0.6428 -1.9986
F 3.1576 0.1949 -1.5630
C 0.9562 1.7432 -0.4330
C -0.4155 1.6982 -1.1159
C -1.3925 1.0124 -0.1874
S -3.1028 0.8677 -0.7933
C -3.3182 -0.8030 -0.1052
O -3.3093 -1.8122 -1.1384
C -4.5090 -2.1193 -1.6470
F -5.3035 -2.7173 -0.7464
F -4.3351 -2.9508 -2.6567
F -5.1784 -1.0489 -2.0848
C -2.1101 -1.0700 0.7809
C -0.9393 -0.4111 0.0707
C 0.3773 -0.4039 0.8277
H 4.0089 2.0233 1.7596
H 3.1583 2.5579 0.3206
H 4.3485 1.2522 0.2069
H 3.5568 0.0369 2.8042
H 3.8563 -0.9121 1.3436
H 2.3308 -1.0803 2.2252
H 0.8939 2.4208 0.4206
H 1.6830 2.1651 -1.1255
H -0.7213 2.7229 -1.3297
H -0.3796 1.1634 -2.0641
H -1.4220 1.5526 0.7644
H -4.2633 -0.8613 0.4281
H -2.2721 -0.5965 1.7519
H -1.9894 -2.1424 0.9264
H -0.8168 -0.9041 -0.8959
H 0.7094 -1.4272 0.9969
H 0.2276 0.0591 1.8062

Rotational constants (GHz): 0.624, 0.137, 0.132

CN(C)[C@]1(C(F)(F)F)CC[C@@H]2S[C@H](OC(F)(F)F)C[C@@H]2C1, C12H17F6NOS:

38
C12H17F6NOS
C -2.8252 0.1776 2.1002
N -1.4457 -0.0721 1.7056
C -0.6567 -0.3708 2.8933
C -0.8686 0.8088 0.6821
C -0.8781 2.2821 1.1285
F -0.2116 3.0926 0.2859
F -0.3067 2.4412 2.3293
F -2.1190 2.7784 1.2187
C -1.6930 0.6372 -0.6063
C -1.0738 1.2390 -1.8611
C 0.3555 0.7798 -2.1012
S 0.4382 -0.9695 -2.6432
C 2.0106 -1.2977 -1.8038
O 1.8674 -2.2520 -0.7262
C 2.0368 -3.5350 -1.0714
F 1.7629 -4.2872 -0.0216
F 3.2943 -3.7961 -1.4552
F 1.2487 -3.9094 -2.0831
C 2.4749 0.0281 -1.2101
C 1.2462 0.8685 -0.8670
C 0.5756 0.3530 0.4115
H -3.1924 -0.7144 2.6062
H -2.9343 1.0250 2.7879
H -3.4578 0.3528 1.2367
H 0.3541 -0.6659 2.6338
H -0.6115 0.4546 3.6123
H -1.1255 -1.2209 3.3876
H -2.6880 1.0568 -0.4778
H -1.8033 -0.4402 -0.7322
H -1.6955 0.9774 -2.7190
H -1.0695 2.3278 -1.8044
H 0.7942 1.3772 -2.9012
H 2.7293 -1.7030 -2.5111
H 3.0628 0.5460 -1.9692
H 3.1182 -0.1620 -0.3515
H 1.5446 1.9079 -0.7321
H 0.5227 -0.7342 0.3789
H 1.2196 0.6185 1.2499

Rotational constants (GHz): 0.514, 0.174, 0.156

CO[C@H]1CCC[C@@H](C#CCc2cccnc2CCO)C1, C17H23NO2:

43
C17H23NO2
C -1.8301 4.5397 -2.0075
O -2.6547 4.0654 -0.9671
C -1.9457 3.7301 0.2117
C -2.9685 3.5814 1.3209
C -2.3026 3.1883 2.6349
C -1.4918 1.9074 2.4825
C -0.4533 2.0540 1.3654
C 0.3233 0.8262 1.1903
C 0.9332 -0.2030 1.0271
C 1.6574 -1.4518 0.8070
C 1.1788 -2.2408 -0.3935
C 0.0835 -1.8481 -1.1472
C -0.3107 -2.6167 -2.2362
C 0.4181 -3.7538 -2.5337
N 1.4785 -4.1478 -1.8206
C 1.8537 -3.4159 -0.7670
C 3.0520 -3.8988 0.0112
C 3.5014 -5.3039 -0.3574
O 3.9858 -5.3889 -1.6801
C -1.1343 2.4504 0.0483
H -1.2126 5.3771 -1.6675
H -2.4869 4.8824 -2.8017
H -1.1760 3.7604 -2.4050
H -1.2613 4.5557 0.4616
H -3.6837 2.8116 1.0193
H -3.5209 4.5151 1.4235
H -3.0565 3.0631 3.4121
H -1.6420 3.9956 2.9652
H -0.9915 1.6496 3.4160
H -2.1548 1.0752 2.2311
H 0.2374 2.8560 1.6480
H 2.7222 -1.2355 0.6946
H 1.5732 -2.0741 1.7017
H -0.4508 -0.9470 -0.8794
H -1.1606 -2.3371 -2.8409
H 0.1533 -4.3807 -3.3748
H 2.8249 -3.8681 1.0805
H 3.8854 -3.2081 -0.1494
H 2.6747 -6.0035 -0.1997
H 4.3209 -5.6007 0.2948
H 3.2209 -5.1736 -2.2282
H -0.3776 2.5628 -0.7283
H -1.8119 1.6502 -0.2626

Rotational constants (GHz): 0.740, 0.114, 0.105

C[C@H](CC=O)C1CC1, C7H12O:

20
C7H12O
C 1.7269 0.5630 0.0161
C 0.2245 0.3056 0.0231
C -0.3707 0.5298 1.4067
C -0.4151 1.9634 1.8538
O -0.1337 2.9100 1.1588
C -0.0863 -1.0892 -0.4575
C -0.1598 -1.3593 -1.9302
C -1.4147 -1.3723 -1.0958
H 2.1319 0.4234 -0.9855
H 2.2345 -0.1374 0.6825
H 1.9546 1.5763 0.3404
H -0.2515 1.0137 -0.6617
H 0.1706 -0.0433 2.1674
H -1.4035 0.1642 1.4484
H -0.7540 2.1225 2.8942
H 0.3308 -1.8837 0.1511
H 0.2094 -2.3031 -2.2999
H -0.0116 -0.5198 -2.5939
H -1.8878 -2.3238 -0.9084
H -2.0945 -0.5400 -1.2096

Rotational constants (GHz): 3.951, 1.161, 1.037